**Computed conformers (isolated molecules, atoms numbered as in the SMILES, hydrogens last, ±0.1 kcal/mol)**

C#CC[C@H](F)Cc1ccc(C)cc1

{"conformer": "1", "shape": "C2-C3-C4-F5 -175°; C3-C4-C6-C7 53°; C4-C6-C7-C8 -100°", "energy_above_the_lowest_kcal_per_mol": 0.00}
{"conformer": "2", "shape": "C2-C3-C4-F5 66°; C3-C4-C6-C7 -64°; C4-C6-C7-C8 -79°", "energy_above_the_lowest_kcal_per_mol": 0.29}
{"conformer": "3", "shape": "C2-C3-C4-F5 -173°; C3-C4-C6-C7 -176°; C4-C6-C7-C8 -83°", "energy_above_the_lowest_kcal_per_mol": 0.72}
{"conformer": "4", "shape": "C2-C3-C4-F5 -64°; C3-C4-C6-C7 -67°; C4-C6-C7-C8 -72°", "energy_above_the_lowest_kcal_per_mol": 1.21}
{"conformer": "5", "shape": "C2-C3-C4-F5 -64°; C3-C4-C6-C7 -67°; C4-C6-C7-C8 -72°", "energy_above_the_lowest_kcal_per_mol": 1.22}

C#CC[C@H](F)Cc1cccs1

{"conformer": "1", "shape": "C2-C3-C4-F5 -177°; C3-C4-C6-C7 52°; C4-C6-C7-C8 -102°", "energy_above_the_lowest_kcal_per_mol": 0.00}
{"conformer": "2", "shape": "C2-C3-C4-F5 -176°; C3-C4-C6-C7 54°; C4-C6-C7-C8 74°", "energy_above_the_lowest_kcal_per_mol": 0.20}
{"conformer": "3", "shape": "C2-C3-C4-F5 -174°; C3-C4-C6-C7 -174°; C4-C6-C7-C8 -78°", "energy_above_the_lowest_kcal_per_mol": 0.87}
{"conformer": "4", "shape": "C2-C3-C4-F5 -65°; C3-C4-C6-C7 -68°; C4-C6-C7-C8 -71°", "energy_above_the_lowest_kcal_per_mol": 1.54}

C#CCC[C@H](F)Br

{"conformer": "1", "shape": "C2-C3-C4-C5 59°; C3-C4-C5-F6 -175°", "energy_above_the_lowest_kcal_per_mol": 0.00}
{"conformer": "2", "shape": "C2-C3-C4-C5 -63°; C3-C4-C5-F6 -62°", "energy_above_the_lowest_kcal_per_mol": 0.05}
{"conformer": "3", "shape": "C2-C3-C4-C5 -179°; C3-C4-C5-F6 57°", "energy_above_the_lowest_kcal_per_mol": 0.67}
{"conformer": "4", "shape": "C2-C3-C4-C5 -178°; C3-C4-C5-F6 -61°", "energy_above_the_lowest_kcal_per_mol": 0.90}
{"conformer": "5", "shape": "C2-C3-C4-C5 -77°; C3-C4-C5-F6 58°", "energy_above_the_lowest_kcal_per_mol": 2.56}

C#CCC[C@H](F)C#C

{"conformer": "1", "shape": "C2-C3-C4-C5 61°; C3-C4-C5-F6 -176°", "energy_above_the_lowest_kcal_per_mol": 0.00}
{"conformer": "2", "shape": "C2-C3-C4-C5 -179°; C3-C4-C5-F6 62°", "energy_above_the_lowest_kcal_per_mol": 0.21}
{"conformer": "3", "shape": "C2-C3-C4-C5 -179°; C3-C4-C5-F6 -60°", "energy_above_the_lowest_kcal_per_mol": 0.46}
{"conformer": "4", "shape": "C2-C3-C4-C5 -77°; C3-C4-C5-F6 65°", "energy_above_the_lowest_kcal_per_mol": 2.43}
{"conformer": "5", "shape": "C2-C3-C4-C5 76°; C3-C4-C5-F6 -65°", "energy_above_the_lowest_kcal_per_mol": 2.73}